Bonds broken and formed (computed, isolated molecules, 298.15 K, bond dissociation enthalpies in kcal/mol, machine-learned potential, ±0.5 kcal/mol):

NC1CCN(O)CC1 + S -> NS + ON1CCCCC1: ΔH 11.6 kcal/mol
  broken: N-C in NC1CCN(O)CC1 86.7, S-H in S 90.9
  formed: N-S in NS 66.6, C-H in ON1CCCCC1 99.4

NC1CCN([N+](=O)[O-])CC1 + Cl -> NC1CCN([N+](=O)[O-])C(Cl)C1 + [H][H]: ΔH 12.3 kcal/mol
  broken: C-H in NC1CCN([N+](=O)[O-])CC1 92.8, Cl-H in Cl 103.0
  formed: C-Cl in NC1CCN([N+](=O)[O-])C(Cl)C1 79.4, H-H in [H][H] 104.1